## Conformers, calculated (gas phase, atoms numbered as in the SMILES, hydrogens last, ±0.1 kcal/mol)

### C[C@@H](c1ncccn1)[C@H]1CC[C@@H]2CCS[C@@H]2O1

conformer	shape	ΔE (kcal/mol)
1	C1-C2-C3-N4 66°; C1-C2-C9-C10 62°; C2 on C9 equatorial; C13 on C12 equatorial; S15 on C16 axial	0.00
2	C1-C2-C3-N4 -157°; C1-C2-C9-C10 -55°; C2 on C9 equatorial; C13 on C12 equatorial; S15 on C16 axial	0.83
3	C1-C2-C3-N4 -154°; C1-C2-C9-C10 171°; C2 on C9 equatorial; C13 on C12 equatorial; S15 on C16 axial	1.41
4	C1-C2-C3-N4 64°; C1-C2-C9-C10 60°	2.20
5	C1-C2-C3-N4 58°; C1-C2-C9-C10 64°	3.93

### C=C[C@@H]1CCC=C[C@@H]1c1ccc(OC)cc1

conformer	shape	ΔE (kcal/mol)
1	C1-C2-C3-C4 -122°; C7-C8-C9-C10 145°; C11-C12-O13-C14 179°	0.00
2	C1-C2-C3-C4 -122°; C7-C8-C9-C10 143°; C11-C12-O13-C14 0°	0.07
3	C1-C2-C3-C4 4°; C7-C8-C9-C10 143°; C11-C12-O13-C14 179°	0.88
4	C1-C2-C3-C4 4°; C7-C8-C9-C10 -39°; C11-C12-O13-C14 -180°	0.94
5	C1-C2-C3-C4 -111°; C7-C8-C9-C10 -34°; C11-C12-O13-C14 -1°	1.07

### C=C[C@@H]1CCC=C[C@H]1c1ccc(OC)cc1

conformer	shape	ΔE (kcal/mol)
1	C1-C2-C3-C4 -125°; C7-C8-C9-C10 -129°; C11-C12-O13-C14 1°	0.00
2	C1-C2-C3-C4 -123°; C7-C8-C9-C10 -134°; C11-C12-O13-C14 -180°	0.09
3	C1-C2-C3-C4 5°; C7-C8-C9-C10 53°; C11-C12-O13-C14 -180°	0.19
4	C1-C2-C3-C4 6°; C7-C8-C9-C10 51°; C11-C12-O13-C14 0°	0.29

### CP(C)C[C@@H](CN)[N+](=O)[O-]

conformer	shape	ΔE (kcal/mol)
1	C1-P2-C4-C5 177°; P2-C4-C5-C6 68°; C4-C5-C6-N7 179°; C5-C6-N7-H22 -81°; C4-C5-N8-O9 82°	0.00
2	C1-P2-C4-C5 79°; P2-C4-C5-C6 71°; C4-C5-C6-N7 176°; C5-C6-N7-H22 55°; C4-C5-N8-O9 108°	0.52
3	C1-P2-C4-C5 -77°; P2-C4-C5-C6 178°; C4-C5-C6-N7 175°; C5-C6-N7-H22 -67°; C4-C5-N8-O9 -57°	0.77
4	C1-P2-C4-C5 178°; P2-C4-C5-C6 165°; C4-C5-C6-N7 52°; C5-C6-N7-H22 55°; C4-C5-N8-O9 133°	1.01
5	C1-P2-C4-C5 -96°; P2-C4-C5-C6 66°; C4-C5-C6-N7 56°; C5-C6-N7-H22 60°; C4-C5-N8-O9 148°	1.21

### C/C=C(/C1CCCC1)S(=O)(=O)N[C@@]12CCN[C@@H]1CCOCN2

conformer	shape	ΔE (kcal/mol)
1	C2-C3-C4-C5 -86°; C2-C3-S9-O10 -174°; C3-S9-N12-C13 -92°; S9-N12-C13-C14 62°	0.00
2	C2-C3-C4-C5 -102°; C2-C3-S9-O10 147°; C3-S9-N12-C13 94°; S9-N12-C13-C14 63°	0.91
3	C2-C3-C4-C5 -5°; C2-C3-S9-O10 31°; C3-S9-N12-C13 157°; S9-N12-C13-C14 50°; hydrogen bond N22-H···O10 2.28 Å	1.03
4	C2-C3-C4-C5 92°; C2-C3-S9-O10 147°; C3-S9-N12-C13 98°; S9-N12-C13-C14 60°	1.27
5	C2-C3-C4-C5 34°; C2-C3-S9-O10 137°; C3-S9-N12-C13 76°; S9-N12-C13-C14 70°	2.22

### C/C=C(\C1CCCC1)S(=O)(=O)N[C@@]12CCN[C@@H]1CCOCN2

conformer	shape	ΔE (kcal/mol)
1	C2-C3-C4-C5 54°; C2-C3-S9-O10 131°; C3-S9-N12-C13 93°; S9-N12-C13-C14 71°	0.00
2	C2-C3-C4-C5 -58°; C2-C3-S9-O10 2°; C3-S9-N12-C13 95°; S9-N12-C13-C14 72°	0.34
3	C2-C3-C4-C5 150°; C2-C3-S9-O10 132°; C3-S9-N12-C13 105°; S9-N12-C13-C14 70°	2.23
4	C2-C3-C4-C5 -148°; C2-C3-S9-O10 -125°; C3-S9-N12-C13 -105°; S9-N12-C13-C14 58°	2.36
5	C2-C3-C4-C5 -69°; C2-C3-S9-O10 -173°; C3-S9-N12-C13 -77°; S9-N12-C13-C14 54°	5.89